## Bond strengths of CC#CC=C=CCF (calculated, isolated molecules, 298.15 K, from a machine-learned potential, ±1.9 kJ/mol)

bond: radicals formed | bond dissociation enthalpy (kJ/mol)
- C-C: [CH3] + [C]#CC=C=CCF | 518
- C-C: [C]#CC + [CH]=C=CCF | 481
- C-F: [CH2]C=C=CC#CC + [F] | 415
- C-H: [CH2]C#CC=C=CCF + [H] | 369
- C-H: CC#CC=C=C[CH]F + [H] | 369
- C-H: CC#CC=C=[C]CF + [H] | 356
- C-H: CC#C[C]=C=CCF + [H] | 344
- C-C: [CH]=C=CC#CC + [CH2]F | 314